**Vibrations of CC(C)(C)[C@@H]1CCN[C@H]([Si](C)(C)C)C1, C12H27NSi (calculated, gas phase, harmonic)**

Vibrational wavenumbers, cm⁻¹: 26, 34, 69, 90, 121, 142, 157, 165, 168, 180, 192, 204, 215, 238, 250, 264, 277, 299, 304, 328, 348, 355, 387, 444, 460, 478, 507, 545, 626, 676, 695, 703, 717, 757, 764, 791, 809, 831, 857, 862, 876, 892, 918, 947, 949, 955, 964, 980, 1018, 1041, 1044, 1065, 1117, 1135, 1157, 1171, 1178, 1244, 1257, 1280, 1284, 1285, 1288, 1292, 1306, 1332, 1335, 1358, 1375, 1385, 1396, 1400, 1403, 1429, 1457, 1461, 1462, 1468, 1472, 1476, 1479, 1487, 1489, 1492, 1494, 1497, 1502, 1513, 1516, 1527, 2968, 2971, 3004, 3018, 3022, 3023, 3024, 3024, 3026, 3028, 3033, 3076, 3077, 3081, 3094, 3098, 3102, 3105, 3105, 3106, 3109, 3109, 3111, 3114, 3115, 3119, 3485
Zero-point energy: 10.125 eV
Entropy at 298.15 K (vibrations below 60 cm^-1 counted as 60): 569.5 J/(mol K)
Rotational constants (GHz): 1.015, 0.332, 0.292